# Isomers (calculated, gas phase, 298.15 K)

## C7H11BrN2 (±1.9 kJ/mol)

| isomer | relative enthalpy (kJ/mol) |
| --- | --- |
| CC(C)(C)c1c[nH]c(Br)n1 | 0.0 |
| CC(C)(C)c1cc(Br)n[nH]1 | 49.3 |
| CC(C)(C)c1cc(Br)[nH]n1 | 52.6 |

## C6H8F3N5O3 (±1.1 kJ/mol)

| isomer | relative enthalpy (kJ/mol) |
| --- | --- |
| O/N=C\N(O)[C@H](O)Cc1n[nH]c(C(F)(F)F)n1 | 0.0 |
| O/N=C/N(O)[C@H](O)Cc1n[nH]c(C(F)(F)F)n1 | 10.6 |

## C6H10FNO (±0.8 kJ/mol)

| isomer | relative enthalpy (kJ/mol) |
| --- | --- |
| N[C@H]1CCC(=O)[C@H](F)C1 | 0.0 |
| N[C@H]1CCC(=O)[C@@H](F)C1 | 2.9 |

## C5H12O2S (±1.5 kJ/mol)

| isomer | relative enthalpy (kJ/mol) |
| --- | --- |
| CC(C)C(O)(O)CS | 0.0 |
| COCSCCCO | 125.6 |
| COCCC[S@](C)=O | 163.0 |

## C14H14OS (±3 kJ/mol)

| isomer | relative enthalpy (kJ/mol) |
| --- | --- |
| CC(=O)Cc1ccc(Cc2ccccc2)s1 | 0.0 |
| SCOc1cccc(Cc2ccccc2)c1 | 22.7 |
| O=CC[C@H](Cc1cccs1)c1ccccc1 | 27.9 |
| COc1ccc(/C=C(\C)c2cccs2)cc1 | 78.1 |

## C8H14OS (±0.8 kJ/mol)

| isomer | relative enthalpy (kJ/mol) |
| --- | --- |
| CS[C@H]1CO[C@H](C2CC2)C1 | 0.0 |
| CS[C@H]1CO[C@@H](C2CC2)C1 | 1.6 |